One bond to hydrogen stretched or pressed: computed positions (Å) and forces (eV/Å, ±0.009); atoms in the order of the SMILES, hydrogens last

molecule	bond	relaxed length (Å)	length (Å)	force on H, away from its neighbour (eV/Å)	energy above the relaxed shape (eV)
CC(=O)/N=C/C=C/c1ccncc1	C13–H23	1.09	1.40	-4.79	1.05

**CC(=O)/N=C/C=C/c1ccncc1**

23
positions, forces
C -2.83 -3.41 -2.54 -0.02 -0.02 0.01
C -1.44 -2.90 -2.36 0.03 -0.02 -0.01
O -0.44 -3.51 -2.70 -0.03 0.01 0.00
N -1.38 -1.60 -1.81 0.02 0.01 0.01
C -0.43 -1.40 -0.97 0.00 0.01 0.00
C -0.22 -0.10 -0.37 0.02 -0.02 -0.01
C 0.77 0.09 0.52 -0.02 -0.05 -0.02
C 1.10 1.35 1.19 -0.31 -0.05 -0.23
C 2.23 1.42 2.00 0.00 0.12 0.04
C 2.56 2.62 2.63 0.02 -0.03 0.00
N 1.84 3.73 2.50 0.02 -0.12 -0.02
C 0.75 3.66 1.72 -0.33 0.15 -0.17
C 0.35 2.52 1.06 -3.38 0.12 -2.29
H -3.34 -2.80 -3.29 0.00 0.01 0.00
H -2.81 -4.45 -2.86 0.00 0.00 0.00
H -3.39 -3.31 -1.61 0.01 0.00 -0.01
H 0.25 -2.21 -0.69 0.00 -0.01 0.01
H -0.88 0.70 -0.68 0.02 -0.04 0.01
H 1.40 -0.75 0.77 0.00 0.01 0.00
H 2.86 0.55 2.14 -0.01 -0.01 -0.01
H 3.43 2.68 3.26 0.01 0.01 0.01
H 0.18 4.58 1.63 0.00 0.01 0.00
H -0.81 2.55 0.27 3.96 -0.08 2.70